Computed conformers (gas phase, atoms numbered as in the SMILES, hydrogens last, ±0.4 kJ/mol):

C=C(C)/C=C/C(=O)CS(C)(=O)=O

conformer,shape,relative energy (kJ/mol)
1,C1-C2-C4-C5 -178°; C4-C5-C6-O7 -169°; C5-C6-C8-S9 -93°; C6-C8-S9-C10 -61°,0.0
2,C1-C2-C4-C5 -180°; C4-C5-C6-O7 7°; C5-C6-C8-S9 -83°; C6-C8-S9-C10 -63°,0.6
3,C1-C2-C4-C5 -180°; C4-C5-C6-O7 -4°; C5-C6-C8-S9 82°; C6-C8-S9-C10 61°,0.7
4,C1-C2-C4-C5 -180°; C4-C5-C6-O7 3°; C5-C6-C8-S9 59°; C6-C8-S9-C10 167°,10.6
5,C1-C2-C4-C5 -178°; C4-C5-C6-O7 179°; C5-C6-C8-S9 -76°; C6-C8-S9-C10 -154°,11.3

C=C(C)/C=C/C(=O)C[Si](C)(C)C

conformer,shape,relative energy (kJ/mol)
1,C1-C2-C4-C5 -180°; C4-C5-C6-O7 2°; C5-C6-C8-Si9 -89°; C6-C8-Si9-C10 179°,0.0
2,C1-C2-C4-C5 -179°; C4-C5-C6-O7 -177°; C5-C6-C8-Si9 -94°; C6-C8-Si9-C10 -60°,0.1
3,C1-C2-C4-C5 180°; C4-C5-C6-O7 -1°; C5-C6-C8-Si9 -86°; C6-C8-Si9-C10 64°,0.1
4,C1-C2-C4-C5 180°; C4-C5-C6-O7 -180°; C5-C6-C8-Si9 -180°; C6-C8-Si9-C10 62°,7.2